Computed conformers (gas phase, atoms numbered as in the SMILES, hydrogens last, ±0.4 kJ/mol):

C1CC[C@H]2C[C@H]3CNCNC[C@@H]3CCC[C@H]2C1

{"conformer": "1", "shape": "C5 on C4 axial; C15 on C16 equatorial", "delta_e_kj_per_mol": 0.0}
{"conformer": "2", "shape": "C5 on C4 axial; C15 on C16 equatorial", "delta_e_kj_per_mol": 2.9}
{"conformer": "3", "shape": "C5 on C4 equatorial; C15 on C16 axial", "delta_e_kj_per_mol": 25.6}
{"conformer": "4", "shape": "differs in other angles", "delta_e_kj_per_mol": 26.7}
{"conformer": "5", "shape": "differs in other angles", "delta_e_kj_per_mol": 33.4}

C1CC[C@H]2C[C@H]3CNN[C@H]3C[C@H]2CC1

{"conformer": "1", "shape": "differs in other angles", "delta_e_kj_per_mol": 0.0}
{"conformer": "2", "shape": "differs in other angles", "delta_e_kj_per_mol": 1.1}
{"conformer": "3", "shape": "differs in other angles", "delta_e_kj_per_mol": 1.2}
{"conformer": "4", "shape": "C3 on C4 equatorial; C7 on C6 equatorial; N9 on C10 axial; C13 on C12 axial", "delta_e_kj_per_mol": 1.4}
{"conformer": "5", "shape": "differs in other angles", "delta_e_kj_per_mol": 9.1}